Bond strengths of O=Cc1cn[nH]n1, calculated (gas phase, 298.15 K, ±1.8 kJ/mol)

{"bond": "C-H", "radicals_formed": "O=[C]c1cn[nH]n1 + [H]", "bond_dissociation_enthalpy_kj_per_mol": 385.9}
{"bond": "C-C", "radicals_formed": "[CH]=O + [c]1cn[nH]n1", "bond_dissociation_enthalpy_kj_per_mol": 438.1}
{"bond": "N-H", "radicals_formed": "O=CC1=N[N]N=C1 + [H]", "bond_dissociation_enthalpy_kj_per_mol": 474.1}
{"bond": "C-H", "radicals_formed": "O=Cc1[c]n[nH]n1 + [H]", "bond_dissociation_enthalpy_kj_per_mol": 507.2}